Bond lengths and angles (calculated, isolated molecules, atoms numbered as in the SMILES, hydrogens last):

**Oc1ccno1**

| bond | length (Å) |
| --- | --- |
| O1-C2 | 1.331 |
| C2:C3 | 1.355 |
| C3:C4 | 1.417 |
| C4:N5 | 1.307 |
| N5:O6 | 1.413 |
| O6:C2 | 1.333 |

| angle | value (degrees) |
| --- | --- |
| O1-C2-C3 | 131.1 |
| O1-C2-O6 | 117.2 |
| C3-C2-O6 | 111.7 |
| C2-C3-C4 | 102.1 |
| C3-C4-N5 | 113.4 |
| C4-N5-O6 | 104.5 |
| N5-O6-C2 | 108.3 |

**c1ncc2n[nH]cc2n1**

| bond | length (Å) |
| --- | --- |
| C1:N2 | 1.374 |
| N2:C3 | 1.310 |
| C3:C4 | 1.412 |
| C4:N5 | 1.344 |
| N5:N6 | 1.338 |
| N6:C7 | 1.349 |
| C7:C8 | 1.391 |
| C8:N9 | 1.359 |
| N9:C1 | 1.309 |
| C8:C4 | 1.416 |

| angle | value (degrees) |
| --- | --- |
| N2-C1-N9 | 128.6 |
| C1-N2-C3 | 118.0 |
| N2-C3-C4 | 119.7 |
| C3-C4-N5 | 130.6 |
| C3-C4-C8 | 117.2 |
| N5-C4-C8 | 112.2 |
| C4-N5-N6 | 102.5 |
| N5-N6-C7 | 116.0 |
| N6-C7-C8 | 104.6 |
| C7-C8-N9 | 132.1 |
| C7-C8-C4 | 104.7 |
| N9-C8-C4 | 123.3 |
| C8-N9-C1 | 113.3 |

**C=CC[C@H]1C=C[C@H]([SiH3])C=C1**

| bond | length (Å) |
| --- | --- |
| C1=C2 | 1.332 |
| C2-C3 | 1.495 |
| C3-C4 | 1.542 |
| C4-C5 | 1.502 |
| C5=C6 | 1.334 |
| C6-C7 | 1.497 |
| C7-Si8 | 1.889 |
| C7-C9 | 1.497 |
| C9=C10 | 1.335 |
| C10-C4 | 1.502 |

| angle | value (degrees) |
| --- | --- |
| C1-C2-C3 | 124.7 |
| C2-C3-C4 | 112.9 |
| C3-C4-C5 | 110.4 |
| C3-C4-C10 | 111.1 |
| C5-C4-C10 | 111.3 |
| C4-C5-C6 | 124.0 |
| C5-C6-C7 | 123.1 |
| C6-C7-Si8 | 109.2 |
| C6-C7-C9 | 111.9 |
| Si8-C7-C9 | 109.1 |
| C7-C9-C10 | 123.3 |
| C9-C10-C4 | 123.8 |

**NC[C@@H]1CCCC[C@@H]1CN**

| bond | length (Å) |
| --- | --- |
| N1-C2 | 1.465 |
| C2-C3 | 1.527 |
| C3-C4 | 1.532 |
| C4-C5 | 1.525 |
| C5-C6 | 1.524 |
| C6-C7 | 1.525 |
| C7-C8 | 1.529 |
| C8-C9 | 1.524 |
| C9-N10 | 1.463 |
| C8-C3 | 1.538 |

| angle | value (degrees) |
| --- | --- |
| N1-C2-C3 | 110.3 |
| C2-C3-C4 | 112.7 |
| C2-C3-C8 | 112.8 |
| C4-C3-C8 | 109.5 |
| C3-C4-C5 | 112.6 |
| C4-C5-C6 | 110.9 |
| C5-C6-C7 | 111.0 |
| C6-C7-C8 | 111.7 |
| C7-C8-C9 | 110.1 |
| C7-C8-C3 | 111.7 |
| C9-C8-C3 | 114.3 |
| C8-C9-N10 | 111.6 |

**NC[C@@H]1CCCC[C@H]1CN**

| bond | length (Å) |
| --- | --- |
| N1-C2 | 1.469 |
| C2-C3 | 1.529 |
| C3-C4 | 1.529 |
| C4-C5 | 1.523 |
| C5-C6 | 1.523 |
| C6-C7 | 1.523 |
| C7-C8 | 1.528 |
| C8-C9 | 1.528 |
| C9-N10 | 1.463 |
| C8-C3 | 1.536 |

| angle | value (degrees) |
| --- | --- |
| N1-C2-C3 | 111.6 |
| C2-C3-C4 | 110.3 |
| C2-C3-C8 | 113.2 |
| C4-C3-C8 | 109.7 |
| C3-C4-C5 | 112.2 |
| C4-C5-C6 | 111.0 |
| C5-C6-C7 | 110.9 |
| C6-C7-C8 | 112.0 |
| C7-C8-C9 | 110.8 |
| C7-C8-C3 | 110.4 |
| C9-C8-C3 | 114.0 |
| C8-C9-N10 | 111.8 |